Bond strengths of COC1CCC2CCCCC2C1, computed (gas phase, 298.15 K, machine-learned potential, ±0.5 kcal/mol):

| bond | radicals formed | bond dissociation enthalpy (kcal/mol) |
| --- | --- | --- |
| C-O | methyl radical, [CH3] + [O]C1CCC2CCCCC2C1 | 83.3 |
| C-O | methoxy radical, C[O] + [CH]1CCC2CCCCC2C1 | 86.5 |
| C-H | [CH2]OC1CCC2CCCCC2C1 + hydrogen atom, [H] | 95.2 |
| C-H | CO[C]1CCC2CCCCC2C1 + hydrogen atom, [H] | 96.0 |
| C-H | COC1[CH]CC2CCCCC2C1 + hydrogen atom, [H] | 99.4 |
| C-H | COC1C[CH]C2CCCCC2C1 + hydrogen atom, [H] | 99.1 |
| C-H | COC1CC[C]2CCCCC2C1 + hydrogen atom, [H] | 97.9 |
| C-H | COC1CCC2[CH]CCCC2C1 + hydrogen atom, [H] | 99.3 |
| C-H | COC1CCC2C[CH]CCC2C1 + hydrogen atom, [H] | 99.1 |
| C-H | COC1CCC2CC[CH]CC2C1 + hydrogen atom, [H] | 99.1 |
| C-H | COC1CCC2CCC[CH]C2C1 + hydrogen atom, [H] | 99.4 |
| C-H | COC1CCC2CCCC[C]2C1 + hydrogen atom, [H] | 97.7 |
| C-H | COC1[CH]C2CCCCC2CC1 + hydrogen atom, [H] | 99.6 |